Calculated reaction enthalpies from bond strengths (gas phase, 298.15 K, bond dissociation enthalpies in kJ/mol, from a machine-learned potential, ±2 kJ/mol):

CC(O)C=CC=O + CCl -> CC(C=O)=CC(C)O + Cl: ΔH -43.1 kJ/mol
  broken: C-H in CC(O)C=CC=O 459.3, C-Cl in CCl 349.7
  formed: C-C in CC(C=O)=CC(C)O 421.0, H-Cl in Cl 431.1